# Conformers (calculated, isolated molecules, atoms numbered as in the SMILES, hydrogens last, ±0.4 kJ/mol)

## C=C[C@H](O/C=C/C(C)(C)C)[S@@](C)=O

{"conformer": "1", "shape": "C1-C2-C3-O4 4°; C2-C3-O4-C5 168°; C3-O4-C5-C6 173°; C5-C6-C7-C8 -121°; C2-C3-S11-C12 80°", "energy_above_the_lowest_kj_per_mol": 0.0}
{"conformer": "2", "shape": "C1-C2-C3-O4 -163°; C2-C3-O4-C5 165°; C3-O4-C5-C6 178°; C5-C6-C7-C8 -2°; C2-C3-S11-C12 69°", "energy_above_the_lowest_kj_per_mol": 3.6}
{"conformer": "3", "shape": "C1-C2-C3-O4 1°; C2-C3-O4-C5 87°; C3-O4-C5-C6 -9°; C5-C6-C7-C8 122°; C2-C3-S11-C12 -168°", "energy_above_the_lowest_kj_per_mol": 3.7}
{"conformer": "4", "shape": "C1-C2-C3-O4 1°; C2-C3-O4-C5 85°; C3-O4-C5-C6 172°; C5-C6-C7-C8 -120°; C2-C3-S11-C12 -171°", "energy_above_the_lowest_kj_per_mol": 7.1}
{"conformer": "5", "shape": "C1-C2-C3-O4 -10°; C2-C3-O4-C5 -67°; C3-O4-C5-C6 -165°; C5-C6-C7-C8 -1°; C2-C3-S11-C12 -172°", "energy_above_the_lowest_kj_per_mol": 7.6}

## C=C[C@H](O/C=C\C(C)(C)C)[S@@](C)=O

{"conformer": "1", "shape": "C1-C2-C3-O4 5°; C2-C3-O4-C5 164°; C3-O4-C5-C6 -179°; C5-C6-C7-C8 -178°; C2-C3-S11-C12 80°", "energy_above_the_lowest_kj_per_mol": 0.0}
{"conformer": "2", "shape": "C1-C2-C3-O4 -1°; C2-C3-O4-C5 89°; C3-O4-C5-C6 177°; C5-C6-C7-C8 -121°; C2-C3-S11-C12 -171°", "energy_above_the_lowest_kj_per_mol": 9.7}
{"conformer": "3", "shape": "C1-C2-C3-O4 -143°; C2-C3-O4-C5 69°; C3-O4-C5-C6 -173°; C5-C6-C7-C8 -61°; C2-C3-S11-C12 -176°", "energy_above_the_lowest_kj_per_mol": 10.0}
{"conformer": "4", "shape": "C1-C2-C3-O4 -130°; C2-C3-O4-C5 168°; C3-O4-C5-C6 143°; C5-C6-C7-C8 119°; C2-C3-S11-C12 -67°", "energy_above_the_lowest_kj_per_mol": 11.1}